Computed proton affinities (gas phase, 298.15 K, machine-learned potential, ±2 kJ/mol)

Cc1cccc(OCC(F)(F)F)c1

ion formed	atom	proton affinity (kJ/mol)
Cc1cccc([OH+]CC(F)(F)F)c1	O	754

Cc1cccc(OCCN)c1

ion formed	atom	proton affinity (kJ/mol)
Cc1cccc(OCC[NH3+])c1	N	926

Cc1cccc(OCCO)c1

ion formed	atom	proton affinity (kJ/mol)
Cc1cccc([OH+]CCO)c1	O	830
Cc1cccc(OCC[OH2+])c1	O	807

Cc1cccc(OCCl)c1

ion formed	atom	proton affinity (kJ/mol)
Cc1cccc([OH+]CCl)c1	O	761

Cc1cccc(OCF)c1

ion formed	atom	proton affinity (kJ/mol)
Cc1cccc([OH+]CF)c1	O	758

Cc1cccc(OCN(C)C)c1

ion formed	atom	proton affinity (kJ/mol)
Cc1cccc(OC[NH+](C)C)c1	N	948

Cc1cccc(OCO)c1

ion formed	atom	proton affinity (kJ/mol)
Cc1cccc([OH+]CO)c1	O	798

Cc1cccc(OCS(C)(=O)=O)c1

ion formed	atom	proton affinity (kJ/mol)
Cc1cccc(OCS(C)(=O)=[OH+])c1	O	818
Cc1cccc([OH+]CS(C)(=O)=O)c1	O	790

Cc1cccc(OCS)c1

ion formed	atom	proton affinity (kJ/mol)
Cc1cccc([OH+]CS)c1	O	800
Cc1cccc(OC[SH2+])c1	S	798

Cc1cccc(OC[N+](=O)[O-])c1

ion formed	atom	proton affinity (kJ/mol)
Cc1cccc([OH+]C[N+](=O)[O-])c1	O	753

Cc1cccc(OCc2ccccc2)c1

ion formed	atom	proton affinity (kJ/mol)
Cc1cccc([OH+]Cc2ccccc2)c1	O	828

ClCOc1cccc(Br)c1

ion formed	atom	proton affinity (kJ/mol)
ClC[OH+]c1cccc(Br)c1	O	737